Bond lengths and angles (calculated, isolated molecules, atoms numbered as in the SMILES, hydrogens last)

**C[C@@H](Cc1nnsn1)N(C)[C@H](C)N(O)[Si](C)(C)C**

bond	length (Å)
C1-C2	1.528
C2-C3	1.533
C3-C4	1.490
C4:N5	1.375
N5:N6	1.292
N6:S7	1.656
S7:N8	1.618
C2-N9	1.469
N9-C10	1.456
N9-C11	1.472
C11-C12	1.524
C11-N13	1.442
N13-O14	1.437
N13-Si15	1.742
Si15-C16	1.858
Si15-C17	1.866
Si15-C18	1.866
N8:C4	1.320
C1-H19	1.090
C1-H20	1.090
C1-H21	1.090
C2-H22	1.090
C3-H23	1.089
C3-H24	1.090
C10-H25	1.088
C10-H26	1.098
C10-H27	1.086
C11-H28	1.101
C12-H29	1.088
C12-H30	1.089
C12-H31	1.087
O14-H32	0.963
C16-H33	1.090
C16-H34	1.091
C16-H35	1.090
C17-H36	1.091
C17-H37	1.092
C17-H38	1.091
C18-H39	1.091
C18-H40	1.092
C18-H41	1.091

angle	value (degrees)
C1-C2-C3	111.4
C1-C2-N9	114.8
C3-C2-N9	109.4
C2-C3-C4	111.6
C3-C4-N5	119.9
C3-C4-N8	123.6
N5-C4-N8	116.5
C4-N5-N6	111.8
N5-N6-S7	108.9
N6-S7-N8	96.6
S7-N8-C4	106.3
C2-N9-C10	112.8
C2-N9-C11	111.1
C10-N9-C11	113.8

**COC(=O)CNC(=O)OCC(=O)O**

bond	length (Å)
C1-O2	1.434
O2-C3	1.333
C3=O4	1.205
C3-C5	1.506
C5-N6	1.436
N6-C7	1.346
C7=O8	1.209
C7-O9	1.359
O9-C10	1.409
C10-C11	1.511
C11=O12	1.197
C11-O13	1.346
C1-H14	1.086
C1-H15	1.087
C1-H16	1.083
C5-H17	1.090
C5-H18	1.092
N6-H19	1.006
C10-H20	1.088
C10-H21	1.087
O13-H22	0.965

angle	value (degrees)
C1-O2-C3	114.7
O2-C3-O4	124.5
O2-C3-C5	110.8
O4-C3-C5	124.6
C3-C5-N6	108.7
C5-N6-C7	119.7
N6-C7-O8	125.5
N6-C7-O9	110.5
O8-C7-O9	124.0
C7-O9-C10	113.4
O9-C10-C11	111.1
C10-C11-O12	125.8
C10-C11-O13	110.0
O12-C11-O13	124.1

**C#CCO/C=C/CF**

bond	length (Å)
C1#C2	1.204
C2-C3	1.464
C3-O4	1.420
O4-C5	1.353
C5=C6	1.335
C6-C7	1.484
C7-F8	1.397
C1-H9	1.062
C3-H10	1.092
C3-H11	1.086
C5-H12	1.081
C6-H13	1.080
C7-H14	1.089
C7-H15	1.089

angle	value (degrees)
C1-C2-C3	179.2
C2-C3-O4	113.1
C3-O4-C5	116.5
O4-C5-C6	128.3
C5-C6-C7	119.9
C6-C7-F8	110.5